Computed forces (±0.009 eV/Å), one bond to hydrogen stretched or pressed. Atoms in the order of the SMILES, hydrogens last

molecule,bond,relaxed length (Å),length (Å),"force on H, away from its neighbour (eV/Å)",energy above the relaxed shape (eV)
COC(=O)C(C[Si](C)(C)C)(OC)OC,C9–H24,1.090,1.003,3.719,0.149
CC(C)(C)[C@H]1CC[C@@H](CN)C1=O,C6–H24,1.091,1.418,-4.385,0.970
CC(=O)O[C@H]1CCC[C@@H]1P(C)(C)=O,C1–H14,1.082,1.300,-4.135,0.547
CC#CC(=O)CC(=O)O,C6–H14,1.091,0.960,6.349,0.365
C[Si](C)(C)c1cccnc1OC(F)(F)F,C3–H20,1.090,1.002,3.743,0.150
CC(=O)OC(C)=O,C6–H13,1.088,1.196,-2.685,0.161